Geometry (computed, isolated molecules, Å, at the energy minimum)

25
C6H14BrN3O
C 1.29 -0.79 -0.04
C -0.49 0.26 0.99
H 0.11 -3.17 -0.61
H -1.55 0.32 1.19
C -1.88 2.54 -0.56
H 2.31 1.13 0.13
Br 0.29 0.41 2.90
H -1.00 0.94 -1.47
H 0.33 2.26 0.75
N -0.71 1.77 -0.96
H 1.52 0.87 -1.43
H -1.46 -2.06 1.42
C -0.51 -2.19 0.90
H 1.93 -1.06 0.81
H -2.52 2.04 0.18
H 0.24 -2.52 1.63
H -2.48 2.76 -1.44
N -0.11 -0.91 0.35
H 1.21 -1.41 -1.98
C 1.43 0.71 -0.36
H -1.55 3.48 -0.13
O -0.71 -3.16 -0.09
N 1.58 -1.74 -1.10
H 2.58 -1.86 -1.21
C 0.14 1.37 0.15
SMILES: CN[C@@H]1C[C@H](N)N(CO)[C@H]1Br

39
C12H20N4O3
N 2.15 -0.97 1.94
H 4.13 -0.52 -1.95
O -0.51 -1.22 -0.36
H -1.43 2.42 2.37
C -2.46 1.36 -0.60
C -4.70 0.39 1.14
C 1.77 -0.48 -0.40
H -1.85 0.34 1.19
H -5.52 2.15 0.52
C 3.86 -2.36 -0.91
O -3.06 2.79 1.20
C 2.02 -0.99 -1.82
H 1.73 -0.22 -2.55
H -4.08 -0.39 0.71
H 3.62 -1.86 -2.99
C 5.27 -2.74 -1.01
C 2.28 -1.49 0.62
H -5.69 -0.03 1.29
H 3.26 -3.28 -1.00
C -1.69 2.48 1.32
H -3.84 3.06 -0.69
H 1.70 -2.41 0.53
H -4.29 0.67 2.11
C 3.47 -1.39 -2.01
N 6.39 -3.03 -1.13
H -1.06 3.26 0.85
O 3.66 -1.79 0.37
H -2.83 0.43 -1.02
N -0.13 0.94 0.20
H 2.79 -0.20 2.08
H 2.38 -1.68 2.62
C -3.59 2.23 -0.03
H 0.56 1.62 0.45
C -1.51 1.17 0.57
C 0.28 -0.30 -0.18
H 2.30 0.46 -0.24
H 1.36 -1.85 -1.99
H -1.94 1.91 -1.39
N -4.80 1.51 0.21
SMILES: CN[C@@H]1C[C@@H](NC(=O)[C@@H]2CC[C@@H](C#N)O[C@H]2N)CO1

39
C12H20N4O3
O 0.47 0.02 3.34
C -0.50 -0.31 -1.74
H 1.41 -1.31 -4.27
H -2.09 -1.38 -0.75
H -0.13 2.83 5.97
H 1.27 2.26 1.71
C -2.86 -0.46 -5.20
C 1.36 1.12 3.54
C -1.92 -0.88 -4.15
H -1.47 -1.83 -4.44
H -3.38 -1.83 -2.89
H 0.43 -1.54 2.01
C 1.13 -0.81 2.41
H 2.19 0.77 4.17
C -1.61 -1.36 -1.73
C 0.29 1.93 5.54
H -1.17 -2.35 -1.89
H -3.16 -0.11 -2.58
H 1.15 1.65 6.14
H -0.02 2.56 3.62
C 1.87 1.45 2.13
H 1.19 -1.89 -2.74
C 0.55 -0.61 -0.69
H 0.13 1.14 0.25
N 0.74 -1.46 -3.53
O 1.20 -1.65 -0.69
N -3.63 -0.17 -6.01
C 1.67 0.15 1.34
C -2.63 -1.04 -2.81
N 0.73 0.34 0.25
H 2.59 -0.24 0.91
H 1.96 -1.34 2.89
H 2.90 1.78 2.14
O -0.92 0.12 -4.08
H -0.94 0.67 -1.55
H 0.78 0.65 -3.20
C 0.11 -0.22 -3.15
H -0.44 1.13 5.59
N 0.75 2.22 4.18
SMILES: CN[C@@H]1C[C@H](NC(=O)[C@@H]2CC[C@@H](C#N)O[C@@H]2N)CO1

42
C13H20N6O2S
H -1.97 -4.60 1.57
H -3.61 1.11 -0.30
H 1.84 1.59 1.05
C -0.88 -4.61 1.70
H -1.62 -0.32 2.50
C -0.51 -0.01 -0.09
N -0.20 -1.80 2.22
C 1.48 0.62 1.40
H -0.66 -4.34 2.73
N 1.62 1.65 -4.76
C 1.94 3.88 -4.00
H 0.91 -1.62 -0.31
S 1.87 0.45 3.18
H 2.29 4.89 -4.18
C -2.54 1.30 -0.20
H -0.62 -1.84 -1.17
H -0.32 1.07 3.98
C -0.17 -1.49 -0.24
N 0.11 0.68 -1.21
H 0.12 -0.59 4.46
C -0.53 -0.39 2.41
H 2.46 3.08 -5.95
H -0.51 -5.61 1.52
O 0.24 2.85 -0.46
H 0.26 0.15 -2.05
N -0.20 -3.67 0.81
O -1.93 0.02 -0.19
N 1.42 3.62 -2.82
C 0.40 2.00 -1.31
H -0.32 -3.97 -0.15
H 0.81 -1.92 2.26
H -1.77 -2.25 0.97
H -2.21 1.89 -1.05
H -2.36 1.86 0.71
H 2.00 -0.17 0.86
C -0.04 0.52 1.27
C 0.14 0.14 3.66
C -0.67 -2.31 0.94
N 1.10 1.38 -3.56
C 2.04 2.89 -4.98
H -0.45 1.52 1.43
C 1.02 2.36 -2.66
SMILES: CN[C@@H]1C[C@@](NC(=O)c2nccnn2)(OC)[C@@H]2CSC[C@@H]2N1

48
C17H26N2O2S
H -1.00 0.76 -1.10
C 1.11 1.40 -2.95
H 2.18 -0.80 -0.90
H -2.18 -0.31 5.38
H 0.12 4.59 -3.50
C 3.01 2.88 -3.12
H -2.05 -3.78 -1.00
C 2.16 3.95 -3.32
N 1.86 -0.62 0.05
H -1.96 -2.14 1.11
H 2.56 4.95 -3.46
C -0.97 -1.34 -0.62
N -1.09 -0.62 3.11
O 0.88 -0.62 4.22
H -0.63 1.33 1.27
H 0.31 -1.49 1.87
H -2.09 -0.54 3.18
O -3.77 -2.83 -0.34
H -0.72 0.39 6.10
C -1.53 -1.19 0.80
H 3.80 -0.93 0.72
C 0.78 3.75 -3.34
C 2.49 1.60 -2.93
H 0.87 0.91 2.08
H -0.95 -1.35 6.12
H -3.24 -3.39 -2.25
H -0.81 2.31 -3.20
C -0.48 -0.74 1.80
H 3.34 0.79 0.68
H 4.08 3.03 -3.11
C 0.81 0.39 -0.02
H 2.70 -0.29 1.94
H 3.15 0.76 -2.76
S 0.45 -0.23 -2.71
C -2.77 -3.03 -1.33
C -1.11 -0.45 5.53
H -2.35 -0.46 0.78
H -4.25 -3.65 -0.22
C 0.26 2.48 -3.16
H 1.21 1.37 -0.33
C 0.15 0.57 1.34
C -0.34 -0.57 4.24
C -0.26 -0.04 -1.03
H -0.22 -2.13 -0.61
H -1.64 -1.79 -2.62
C 2.98 -0.23 0.89
C -2.07 -1.72 -1.62
H -2.82 -0.93 -1.66
SMILES: CN[C@@H]1C[C@@H](NC(C)=O)C[C@@H](CCO)[C@@H]1Sc1ccccc1